One bond to hydrogen stretched or pressed: computed positions (Å) and forces (kcal/mol/Å, ±0.2); atoms in the order of the SMILES, hydrogens last

molecule,bond,relaxed length (Å),length (Å),"force on H, away from its neighbour (kcal/mol/Å)",energy above the relaxed shape (kcal/mol)
O=C(O)[C@H](CO)CF,C7–H15,1.091,1.200,-59.9,3.6

# O=C(O)[C@H](CO)CF

atom x y z Fx Fy Fz
O1 -0.101 1.306 -1.654 -0.2 0.4 -0.3
C2 0.361 0.285 -1.210 0.3 -0.3 1.0
O3 1.356 -0.381 -1.822 -0.1 0.1 -0.7
C4 -0.093 -0.397 0.058 0.6 2.3 1.2
C5 -1.153 0.441 0.764 0.9 0.7 -0.3
O6 -2.315 0.606 -0.015 -0.5 0.0 -0.6
C7 1.097 -0.681 0.960 20.5 44.7 20.2
F8 0.659 -1.391 2.066 1.6 2.7 -2.5
H9 1.562 0.111 -2.628 0.2 -0.2 0.4
H10 -0.531 -1.354 -0.238 0.2 -0.3 0.4
H11 -0.719 1.409 1.039 -0.1 -0.6 -0.1
H12 -1.451 -0.068 1.676 -0.2 -0.1 0.3
H13 -2.064 1.150 -0.767 -0.1 -0.2 0.4
H14 1.848 -1.278 0.452 1.4 1.7 0.9
H15 1.593 0.338 1.355 -24.7 -50.7 -20.2